**Calculated bond strengths (isolated molecules, 298.15 K, from a machine-learned potential, ±0.5 kcal/mol)**

**CCc1cc(C(F)(F)F)on1**

bond	radicals formed	bond dissociation enthalpy (kcal/mol)
C-H	CCc1[c]c(C(F)(F)F)on1 + hydrogen atom, [H]	122.0
C-F	CCc1cc([C](F)F)on1 + fluorine atom, [F]	118.4
C-C	CCc1c[c]on1 + F[C](F)F	111.5
C-C	ethyl radical, [CH2]C + FC(F)(F)c1c[c]no1	110.1
C-H	[CH2]Cc1cc(C(F)(F)F)on1 + hydrogen atom, [H]	102.0
C-H	C[CH]c1cc(C(F)(F)F)on1 + hydrogen atom, [H]	90.0
C-C	methyl radical, [CH3] + [CH2]c1cc(C(F)(F)F)on1	81.5

**CCc1cc(C)on1**

bond	radicals formed	bond dissociation enthalpy (kcal/mol)
C-H	CCc1[c]c(C)on1 + hydrogen atom, [H]	120.8
C-C	CCc1c[c]on1 + methyl radical, [CH3]	112.0
C-C	ethyl radical, [CH2]C + Cc1c[c]no1	108.2
C-H	[CH2]Cc1cc(C)on1 + hydrogen atom, [H]	101.8
C-H	[CH2]c1cc(CC)no1 + hydrogen atom, [H]	90.1
C-H	C[CH]c1cc(C)on1 + hydrogen atom, [H]	89.9
C-C	methyl radical, [CH3] + [CH2]c1cc(C)on1	80.9

**CCc1cc(C2CC2)on1**

bond	radicals formed	bond dissociation enthalpy (kcal/mol)
C-C	CCc1c[c]on1 + [CH]1CC1	121.1
C-H	CCc1[c]c(C2CC2)on1 + hydrogen atom, [H]	120.9
C-H	CCc1cc(C2[CH]C2)on1 + hydrogen atom, [H]	109.0
C-C	ethyl radical, [CH2]C + [c]1cc(C2CC2)on1	108.2
C-H	[CH2]Cc1cc(C2CC2)on1 + hydrogen atom, [H]	101.8
C-H	CCc1cc([C]2CC2)on1 + hydrogen atom, [H]	99.2
C-H	C[CH]c1cc(C2CC2)on1 + hydrogen atom, [H]	90.4
C-C	methyl radical, [CH3] + [CH2]c1cc(C2CC2)on1	81.0